**Geometry and vibrations (computed, gas phase, Å, at the energy minimum)**

O=C[C@H]1CC[C@@H](NC(=O)[C@H]2CCCNC2)[C@H](OC(F)(F)F)C1, C14H21F3N2O3:

Frequencies (harmonic, cm-1): 16, 30, 36, 47, 48, 54, 67, 84, 102, 139, 160, 185, 193, 215, 233, 262, 279, 303, 320, 326, 357, 382, 409, 423, 437, 448, 471, 489, 510, 558, 597, 619, 632, 658, 680, 708, 712, 780, 783, 808, 821, 836, 858, 882, 906, 909, 919, 945, 957, 963, 975, 988, 1010, 1042, 1069, 1077, 1088, 1096, 1102, 1124, 1134, 1146, 1153, 1167, 1172, 1192, 1202, 1224, 1241, 1243, 1244, 1270, 1281, 1302, 1310, 1324, 1336, 1338, 1342, 1346, 1355, 1376, 1377, 1383, 1386, 1386, 1397, 1409, 1422, 1425, 1438, 1484, 1495, 1500, 1500, 1505, 1507, 1513, 1516, 1552, 1723, 1781, 2902, 3015, 3027, 3030, 3035, 3037, 3044, 3045, 3047, 3050, 3053, 3060, 3078, 3088, 3096, 3101, 3102, 3108, 3120, 3521, 3646
Zero-point energy: 224.1 kcal/mol
Entropy at 298.15 K (vibrations below 60 cm^-1 counted as 60): 635.5 J/(mol K)
Rotational constants (GHz): 0.388, 0.159, 0.125

43
O=C[C@H]1CC[C@@H](NC(=O)[C@H]2CCCNC2)[C@H](OC(F)(F)F)C1 C14H21F3N2O3
H -3.4452 1.1715 2.8415
C 3.6132 -0.9484 -3.6065
C 1.2331 -0.2014 -3.4392
H -2.0701 -0.5790 1.7690
C 1.0444 -0.8863 -2.0760
H 0.2298 -1.6138 -2.1261
H 4.1602 -0.0580 -3.9158
H -2.6819 -0.0909 4.7601
H 1.3556 0.8527 1.7183
H 2.3990 -1.7324 -0.5881
C -3.7656 -0.4192 0.0904
H 2.3054 -0.5506 -5.2871
N 3.5415 -0.9378 -2.1405
H -2.4732 2.4218 2.0770
C 2.2340 -0.9748 -4.2856
C -2.4367 1.4200 2.5069
O 1.4331 1.1445 -0.8630
F -4.5717 -0.1201 -0.9076
H 1.6114 0.8070 -3.2647
H 3.5035 0.0176 -1.8073
C -0.0143 1.6060 3.2117
C -1.6329 0.1323 4.4836
N -0.2634 -0.1597 -0.1528
H 2.3457 -2.6260 -2.0967
C 0.3559 0.6406 2.0920
C -2.0218 0.4539 1.4120
C -0.6187 0.7462 0.9200
H 0.3504 -0.3854 2.4653
H -0.8645 -0.9347 -0.3697
C -1.4497 1.3991 3.6791
O -0.7420 -0.6023 4.8311
C 0.7508 0.1376 -1.0037
O -2.9418 0.6058 0.3023
F -3.1046 -1.5492 -0.2331
H 4.1997 -1.8127 -3.9250
H -1.7434 2.2037 4.3631
H 0.2732 -0.1042 -3.9459
C 2.3513 -1.6209 -1.6720
F -4.5086 -0.7224 1.1623
H 1.8914 -2.0052 -4.4065
H 0.0921 2.6328 2.8546
H -0.5923 1.7648 0.5220
H 0.6677 1.4777 4.0507

NC[C@H](O)C(=O)OC[N+](=O)[O-], C4H8N2O5:

Frequencies (harmonic, cm-1): 43, 51, 83, 100, 136, 203, 238, 308, 319, 337, 355, 460, 498, 571, 585, 622, 671, 747, 790, 824, 892, 913, 917, 979, 1085, 1112, 1137, 1157, 1176, 1264, 1275, 1304, 1345, 1371, 1384, 1415, 1418, 1448, 1475, 1505, 1636, 1671, 1819, 3035, 3102, 3112, 3123, 3204, 3520, 3614, 3684
Zero-point energy: 91.5 kcal/mol
Entropy at 298.15 K (vibrations below 60 cm^-1 counted as 60): 436.2 J/(mol K)
Rotational constants (GHz): 2.003, 0.742, 0.662

19
NC[C@H](O)C(=O)OC[N+](=O)[O-] C4H8N2O5
O -2.1741 2.7728 -1.5738
H 0.1473 -1.6928 2.0085
C 0.3693 -1.2931 1.0205
H 2.4107 -1.0344 1.5589
H -2.3602 0.2777 -2.0621
C -0.7982 -0.3906 0.6669
O -1.3902 0.3011 1.4463
H 1.5370 0.6533 -0.6522
N -1.4088 1.9138 -1.1811
O -0.2378 2.0689 -0.8889
C 1.6377 -0.4310 1.0869
H 3.0366 0.1020 -0.3134
N 2.0560 -0.1310 -0.2784
O -1.0679 -0.3941 -0.6732
O 0.5428 -2.3517 0.1289
C -2.0176 0.5307 -1.0663
H 1.4529 0.4475 1.7098
H -2.8336 0.6399 -0.3594
H 1.0981 -1.9891 -0.5778